# Calculated acidities (isolated molecules, 298.15 K, from a machine-learned potential, ±0.5 kcal/mol)

## CC(=O)Oc1coc(N(C)C)n1

| ion formed | atom | deprotonation enthalpy (kcal/mol) |
| --- | --- | --- |
| [CH2-]C(=O)Oc1coc(N(C)C)n1 | C | 363.2 |

## N#CCC1CCC(C(F)F)C1=O

| ion formed | atom | deprotonation enthalpy (kcal/mol) |
| --- | --- | --- |
| N#CCC1CC[C-](C(F)F)C1=O | C | 338.3 |
| N#CC[C-]1CCC(C(F)F)C1=O | C | 343.4 |
| N#C[CH-]C1CCC(C(F)F)C1=O | C | 357.7 |